## Bond lengths and angles (calculated, isolated molecules, atoms numbered as in the SMILES, hydrogens last)

### CNC(=S)NS(C)(=O)=O

| bond | length (Å) |
| --- | --- |
| C1-N2 | 1.448 |
| N2-C3 | 1.333 |
| C3=S4 | 1.653 |
| C3-N5 | 1.405 |
| N5-S6 | 1.649 |
| S6-C7 | 1.762 |
| S6=O8 | 1.421 |
| S6=O9 | 1.430 |

| angle | value (degrees) |
| --- | --- |
| C1-N2-C3 | 122.0 |
| N2-C3-S4 | 125.4 |
| N2-C3-N5 | 115.4 |
| S4-C3-N5 | 119.2 |
| C3-N5-S6 | 126.3 |
| N5-S6-C7 | 104.6 |
| N5-S6-O8 | 105.6 |
| N5-S6-O9 | 107.4 |
| C7-S6-O8 | 109.0 |
| C7-S6-O9 | 107.5 |
| O8-S6-O9 | 121.5 |

### Cc1cccc(/N=C(\NC(=O)c2ncn[nH]2)[C@@H]2CCCCO2)c1

| bond | length (Å) |
| --- | --- |
| C1-C2 | 1.503 |
| C2:C3 | 1.392 |
| C3:C4 | 1.393 |
| C4:C5 | 1.387 |
| C5:C6 | 1.395 |
| C6-N7 | 1.412 |
| N7=C8 | 1.273 |
| C8-N9 | 1.401 |
| N9-C10 | 1.364 |
| C10=O11 | 1.215 |
| C10-C12 | 1.483 |
| C12:N13 | 1.321 |
| N13:C14 | 1.358 |
| C14:N15 | 1.325 |
| N15:N16 | 1.344 |
| C8-C17 | 1.506 |
| C17-C18 | 1.516 |
| C18-C19 | 1.527 |
| C19-C20 | 1.526 |
| C20-C21 | 1.518 |
| C21-O22 | 1.421 |
| C6:C23 | 1.394 |
| C23:C2 | 1.396 |
| N16:C12 | 1.338 |
| O22-C17 | 1.420 |

| angle | value (degrees) |
| --- | --- |
| C1-C2-C3 | 121.3 |
| C1-C2-C23 | 120.0 |
| C3-C2-C23 | 118.7 |
| C2-C3-C4 | 120.5 |
| C3-C4-C5 | 120.6 |
| C4-C5-C6 | 119.4 |
| C5-C6-N7 | 119.2 |
| C5-C6-C23 | 119.8 |
| N7-C6-C23 | 120.9 |
| C6-N7-C8 | 119.6 |
| N7-C8-N9 | 122.5 |
| N7-C8-C17 | 120.5 |
| N9-C8-C17 | 117.0 |
| C8-N9-C10 | 128.9 |

### CO/C(C[S@@](C)=O)=N\CCC(C)=O

| bond | length (Å) |
| --- | --- |
| C1-O2 | 1.433 |
| O2-C3 | 1.349 |
| C3-C4 | 1.499 |
| C4-S5 | 1.831 |
| S5-C6 | 1.788 |
| S5=O7 | 1.484 |
| C3=N8 | 1.272 |
| N8-C9 | 1.456 |
| C9-C10 | 1.528 |
| C10-C11 | 1.514 |
| C11-C12 | 1.506 |
| C11=O13 | 1.213 |

| angle | value (degrees) |
| --- | --- |
| C1-O2-C3 | 119.6 |
| O2-C3-C4 | 120.3 |
| O2-C3-N8 | 121.5 |
| C4-C3-N8 | 118.2 |
| C3-C4-S5 | 116.7 |
| C4-S5-C6 | 98.0 |
| C4-S5-O7 | 108.5 |
| C6-S5-O7 | 106.9 |
| C3-N8-C9 | 118.1 |
| N8-C9-C10 | 109.8 |
| C9-C10-C11 | 112.7 |
| C10-C11-C12 | 117.2 |
| C10-C11-O13 | 121.2 |
| C12-C11-O13 | 121.6 |

### C=C[C@@H]1C[C@@]2(F)SCNC[C@@H]12

| bond | length (Å) |
| --- | --- |
| C1=C2 | 1.333 |
| C2-C3 | 1.485 |
| C3-C4 | 1.553 |
| C4-C5 | 1.532 |
| C5-F6 | 1.383 |
| C5-S7 | 1.795 |
| S7-C8 | 1.834 |
| C8-N9 | 1.435 |
| N9-C10 | 1.457 |
| C10-C11 | 1.519 |
| C11-C3 | 1.553 |
| C11-C5 | 1.537 |

| angle | value (degrees) |
| --- | --- |
| C1-C2-C3 | 124.4 |
| C2-C3-C4 | 118.8 |
| C2-C3-C11 | 117.4 |
| C4-C3-C11 | 87.4 |
| C3-C4-C5 | 87.7 |
| C4-C5-F6 | 115.9 |
| C4-C5-S7 | 110.9 |
| C4-C5-C11 | 88.8 |
| F6-C5-S7 | 110.8 |
| F6-C5-C11 | 114.5 |
| S7-C5-C11 | 114.5 |
| C5-S7-C8 | 98.8 |
| S7-C8-N9 | 114.6 |
| C8-N9-C10 | 112.4 |

### C=C[C@@H]1C[C@]2(F)SCNC[C@@H]12

| bond | length (Å) |
| --- | --- |
| C1=C2 | 1.333 |
| C2-C3 | 1.485 |
| C3-C4 | 1.570 |
| C4-C5 | 1.528 |
| C5-F6 | 1.406 |
| C5-S7 | 1.781 |
| S7-C8 | 1.869 |
| C8-N9 | 1.437 |
| N9-C10 | 1.471 |
| C10-C11 | 1.510 |
| C11-C3 | 1.554 |
| C11-C5 | 1.525 |

| angle | value (degrees) |
| --- | --- |
| C1-C2-C3 | 124.5 |
| C2-C3-C4 | 118.2 |
| C2-C3-C11 | 117.9 |
| C4-C3-C11 | 86.1 |
| C3-C4-C5 | 86.8 |
| C4-C5-F6 | 106.3 |
| C4-C5-S7 | 128.7 |
| C4-C5-C11 | 88.7 |
| F6-C5-S7 | 108.4 |
| F6-C5-C11 | 108.0 |
| S7-C5-C11 | 114.2 |
| C5-S7-C8 | 91.0 |
| S7-C8-N9 | 117.7 |
| C8-N9-C10 | 115.8 |